Computed electron affinities of radicals (gas phase, 298.15 K, ±0.5 kcal/mol)

radical: anion; electron affinity (kcal/mol)
COC(=O)c1cc([O])ncn1: COC(=O)c1cc([O-])ncn1; 85.9